Electron affinities of radicals (computed, isolated molecules, 298.15 K, ±0.02 eV)

radical,anion,electron affinity (eV)
C=CC[CH]C(=O)OC(=O)Cc1ccc(Cl)cc1,C=CC[CH-]C(=O)OC(=O)Cc1ccc(Cl)cc1,2.595
C=CCCC(=O)OC(=O)[CH]c1ccc(Cl)cc1,C=CCCC(=O)OC(=O)[CH-]c1ccc(Cl)cc1,2.686
C=CC[CH]C(=O)OC(=O)Cc1ccccc1,C=CC[CH-]C(=O)OC(=O)Cc1ccccc1,2.517
C=CCCC(=O)OC(=O)[CH]c1ccccc1,C=CCCC(=O)OC(=O)[CH-]c1ccccc1,2.690
CC#C[CH]C(=O)OC(=O)CB(O)O,CC#C[CH-]C(=O)OC(=O)CB(O)O,2.531
CC#CCC(=O)OC(=O)[CH]B(O)O,CC#CCC(=O)OC(=O)[CH-]B(O)O,3.176
CC#CCC(=O)OC(=O)CB([O])O,CC#CCC(=O)OC(=O)CB([O-])O,3.670
CC#C[CH]C(=O)OC(=O)CC(F)F,CC#C[CH-]C(=O)OC(=O)CC(F)F,2.539
CC#CCC(=O)OC(=O)[CH]C(F)F,CC#CCC(=O)OC(=O)[CH-]C(F)F,3.234